# Computed bond lengths and angles of C[C@@H](C=O)O[C@]1([C@H](N)[Si](C)(C)C)CCNN1CC(N)=O (gas phase, atoms numbered as in the SMILES, hydrogens last)

bond     length (Å)
C1-C2    1.523
C2-C3    1.518
C3=O4    1.204
C2-O5    1.402
O5-C6    1.452
C6-C7    1.523
C7-N8    1.470
C7-Si9   1.907
Si9-C10  1.866
Si9-C11  1.874
Si9-C12  1.869
C6-C13   1.530
C13-C14  1.541
C14-N15  1.469
N15-N16  1.442
N16-C17  1.450
C17-C18  1.522
C18-N19  1.352
C18=O20  1.217
N16-C6   1.465
C1-H21   1.088
C1-H22   1.090
C1-H23   1.088
C2-H24   1.097
C3-H25   1.107
C7-H26   1.102
N8-H27   1.010
N8-H28   1.015
C10-H29  1.091
C10-H30  1.089
C10-H31  1.092
C11-H32  1.091
C11-H33  1.091
C11-H34  1.092
C12-H35  1.090
C12-H36  1.092
C12-H37  1.090
C13-H38  1.084
C13-H39  1.086
C14-H40  1.089
C14-H41  1.088
N15-H42  1.024
C17-H43  1.099
C17-H44  1.086
N19-H45  1.004
N19-H46  1.008

angle       value (degrees)
C1-C2-C3    108.5
C1-C2-O5    108.2
C3-C2-O5    112.2
C2-C3-O4    125.0
C2-O5-C6    122.7
O5-C6-C7    104.8
O5-C6-C13   113.6
O5-C6-N16   110.6
C7-C6-C13   114.6
C7-C6-N16   111.5
C13-C6-N16  101.9
C6-C7-N8    107.5
C6-C7-Si9   116.8
N8-C7-Si9   109.1